Reaction energies, calculated (isolated molecules, 298.15 K, machine-learned potential, ±3 kJ/mol):

reaction	type	ΔH (kJ/mol)
C=C(C)COCP(C)C + Br (hydrogen bromide) → CC(CBr)COCP(C)C	addition of hydrogen bromide to the C=C bond	-66.2
C=CCCOCSC + ClCl (chlorine) → C=CC(Cl)COCSC + Cl (hydrogen chloride)	chlorination of a saturated carbon	-122.2
C=CCCOCc1cccs1 + Br (hydrogen bromide) → BrCCCCOCc1cccs1	addition of hydrogen bromide to the C=C bond	-74.2
C=CCOCC + Br (hydrogen bromide) → CCOCC(C)Br	addition of hydrogen bromide to the C=C bond	-85.7
C=CCOCC#N + Br (hydrogen bromide) → N#CCOCCCBr	addition of hydrogen bromide to the C=C bond	-76.4
C=CCOCC(=O)OC + Cl (hydrogen chloride) → COC(=O)COCC(C)Cl	addition of hydrogen chloride to the C=C bond	-74.0